**Conformers, calculated (gas phase, atoms numbered as in the SMILES, hydrogens last, machine-learned potential, ±0.4 kJ/mol)**

O=C(OC(F)(F)F)C1CC1

| conformer | shape | energy above the lowest (kJ/mol) |
| --- | --- | --- |
| 1 | O1-C2-O3-C4 0°; C2-O3-C4-F5 62°; O1-C2-C8-C9 33° | 0.0 |
| 2 | O1-C2-O3-C4 -179°; C2-O3-C4-F5 -62°; O1-C2-C8-C9 -31° | 18.0 |
| 3 | O1-C2-O3-C4 0°; C2-O3-C4-F5 62°; O1-C2-C8-C9 -135° | 24.3 |

c1cnc2cncc(CN[C@H]3CC[C@H]4CCCO[C@@H]43)c2c1

| conformer | shape | energy above the lowest (kJ/mol) |
| --- | --- | --- |
| 1 | C7-C8-C9-N10 102°; C8-C9-N10-C11 -64°; C9-N10-C11-C12 169°; C13 on C14 equatorial; C11 on C19 equatorial | 0.0 |
| 2 | C7-C8-C9-N10 113°; C8-C9-N10-C11 -53°; C9-N10-C11-C12 -55°; C13 on C14 equatorial; C11 on C19 equatorial | 6.9 |
| 3 | C7-C8-C9-N10 119°; C8-C9-N10-C11 -69°; C9-N10-C11-C12 84° | 21.1 |
| 4 | C7-C8-C9-N10 -114°; C8-C9-N10-C11 175°; C9-N10-C11-C12 74° | 21.4 |
| 5 | C7-C8-C9-N10 116°; C8-C9-N10-C11 -67°; C9-N10-C11-C12 175° | 22.2 |

CSc1ccc(OC(C)=O)nn1

| conformer | shape | energy above the lowest (kJ/mol) |
| --- | --- | --- |
| 1 | C1-S2-C3-C4 -180°; C5-C6-O7-C8 61°; C6-O7-C8-C9 177° | 0.0 |
| 2 | C1-S2-C3-C4 179°; C5-C6-O7-C8 -144°; C6-O7-C8-C9 25° | 12.3 |

CC(C)(C)c1ccnc(C(=O)C[C@H]2C[C@H]2CN)c1O

| conformer | shape | energy above the lowest (kJ/mol) |
| --- | --- | --- |
| 1 | C1-C2-C5-C6 -120°; N8-C9-C10-O11 -180°; C9-C10-C12-C13 -80°; C10-C12-C13-C14 -163°; C14-C15-C16-N17 156°; hydrogen bond N17-H···O11 2.22 Å; hydrogen bond O19-H···O11 1.66 Å | 0.0 |
| 2 | C1-C2-C5-C6 120°; N8-C9-C10-O11 170°; C9-C10-C12-C13 -58°; C10-C12-C13-C14 -131°; C14-C15-C16-N17 157°; hydrogen bond O19-H···O11 1.66 Å | 2.8 |
| 3 | C1-C2-C5-C6 0°; N8-C9-C10-O11 -179°; C9-C10-C12-C13 -178°; C10-C12-C13-C14 87°; C14-C15-C16-N17 154°; hydrogen bond O19-H···O11 1.66 Å | 3.8 |
| 4 | C1-C2-C5-C6 119°; N8-C9-C10-O11 -180°; C9-C10-C12-C13 -178°; C10-C12-C13-C14 87°; C14-C15-C16-N17 151°; hydrogen bond O19-H···O11 1.66 Å | 4.3 |
| 5 | C1-C2-C5-C6 -1°; N8-C9-C10-O11 -179°; C9-C10-C12-C13 76°; C10-C12-C13-C14 75°; C14-C15-C16-N17 -84°; hydrogen bond O19-H···O11 1.65 Å | 4.5 |